Isomers (computed, gas phase, 298.15 K):

C13H10N4O2 (±1.2 kJ/mol):

isomer: relative enthalpy (kJ/mol)
- C#Cc1nnc(C(=C\OC)/C=N/c2cccnc2)o1: 0.0
- C#Cc1nnc(C(/C=N/c2cccnc2)=C/OC)o1: 1.5
- C#Cc1nnc(C(/C=N\c2cccnc2)=C/OC)o1: 12.4
- C#Cc1nnc(C(/C=N\c2cccnc2)=C\OC)o1: 18.5

C8H14O2 (±1.9 kJ/mol):

- CC(=O)O[C@@H]1CC[C@@H](C)C1: 0.0
- CCC(=O)C[C@@H](O)C1CC1: 132.2
- CO[C@@H]1CCC=C1CCO: 156.6

C7H8F3NO (±2 kJ/mol):

- C#CCCN(C=O)CC(F)(F)F: 0.0
- CC#CCC(=N)OCC(F)(F)F: 17.6
- C#CCCC(=N)OCC(F)(F)F: 36.2
- C#CN1CCO[C@@H](C(F)(F)F)C1: 94.9

C18H23N3O2 (±1.4 kJ/mol):

- Nc1ccnc([C@@H](Cc2ccccc2)O[C@H]2CCCCOC2)n1: 0.0
- Nc1ccnc([C@@H](Cc2ccccc2)O[C@@H]2CCCCOC2)n1: 1.5

C9H16N2O (±0.9 kJ/mol):

- CO/C(CC(C)C)=N/CCC#N: 0.0
- CO/C(CC(C)C)=N\CCC#N: 15.8

C13H18N6O4S (±4 kJ/mol):

- CO[C@@H]1[C@@H](O)[C@H](O)[C@H]1/C(=N/c1ncc[nH]1)Sc1n[nH]c(CCO)n1: 0.0
- O=S(=O)(N[C@@H]1OCC[C@H]2NCCCC[C@H]12)c1nnnc2ncoc12: 149.4